Proton affinities of Fc1ccncc1Cc1ccccc1, calculated (isolated molecules, 298.15 K, machine-learned potential, ±2 kJ/mol)

ion formed,atom,proton affinity (kJ/mol)
Fc1cc[nH+]cc1Cc1ccccc1,N,943.7